Calculated forces (±0.009 eV/Å), one bond to hydrogen stretched or pressed. Atoms in the order of the SMILES, hydrogens last

| molecule | bond | relaxed length (Å) | length (Å) | force on H, away from its neighbour (eV/Å) | energy above the relaxed shape (eV) |
| --- | --- | --- | --- | --- | --- |
| O=C[C@H]1CCCC1=O | C5–H13 | 1.091 | 1.308 | -3.894 | 0.521 |
| Fc1ccc([C@H](F)C[C@@H]2CO2)cc1 | C8–H17 | 1.091 | 1.418 | -4.469 | 0.991 |